# Bonds broken and formed (calculated, isolated molecules, 298.15 K, bond dissociation enthalpies in kJ/mol, machine-learned potential, ±1.9 kJ/mol)

O=C(O)CCC(F)Cl + [H][H] → O + O=CCCC(F)Cl: ΔH 23 kJ/mol
  broken: O-C in O=C(O)CCC(F)Cl 462, H-H in [H][H] 435
  formed: O-H in O 496, C-H in O=CCCC(F)Cl 378